# Reaction enthalpies from bond strengths, calculated (gas phase, 298.15 K, bond dissociation enthalpies in kcal/mol, ±0.5 kcal/mol)

ON=CC1CCC2CC12 + methane, C → CC=NO + C1CC2CC2C1: ΔH 4.4 kcal/mol
  broken: C-C in ON=CC1CCC2CC12 94.4, C-H in methane, C 104.7
  formed: C-C in CC=NO 98.0, C-H in C1CC2CC2C1 96.7